**Conformers, computed (isolated molecules, atoms numbered as in the SMILES, hydrogens last, from a machine-learned potential, ±0.004 eV)**

**CP(C)C(F)(F)[C@](C)(C(N)=O)c1nnns1**

conformer: shape | relative energy (eV)
1: C1-P2-C4-F5 -42°; P2-C4-C7-C8 59°; C4-C7-C9-N10 -82°; C7-C9-N10-H26 -179°; C4-C7-C12-N13 82°; hydrogen bond N10-H···N13 1.99 Å | 0.000
2: C1-P2-C4-F5 -40°; P2-C4-C7-C8 -180°; C4-C7-C9-N10 64°; C7-C9-N10-H26 -176°; C4-C7-C12-N13 -66° | 0.015
3: C1-P2-C4-F5 153°; P2-C4-C7-C8 -62°; C4-C7-C9-N10 -80°; C7-C9-N10-H26 0°; C4-C7-C12-N13 66°; hydrogen bond N10-H···N13 2.11 Å | 0.063
4: C1-P2-C4-F5 -60°; P2-C4-C7-C8 180°; C4-C7-C9-N10 -108°; C7-C9-N10-H26 -24°; C4-C7-C12-N13 141°; hydrogen bond N10-H···N13 1.93 Å | 0.098
5: C1-P2-C4-F5 -156°; P2-C4-C7-C8 58°; C4-C7-C9-N10 -83°; C7-C9-N10-H26 -178°; C4-C7-C12-N13 -171° | 0.111

**N[C@]1(Oc2nocc2S(N)(=O)=O)CCCCO1**

1: H18-N1-C2-O3 179°; N1-C2-O3-C4 67°; C2-O3-C4-N5 102°; C7-C8-S9-N10 -96°; C8-S9-N10-H21 -54°; N1 on C2 equatorial; O3 on C2 axial; hydrogen bond N10-H···N1 2.07 Å | 0.000
2: H18-N1-C2-O3 -65°; N1-C2-O3-C4 66°; C2-O3-C4-N5 -30°; C7-C8-S9-N10 -119°; C8-S9-N10-H21 -118°; N1 on C2 equatorial; O3 on C2 axial; hydrogen bond N1-H···N5 2.28 Å | 0.005
3: H18-N1-C2-O3 -55°; N1-C2-O3-C4 -56°; C2-O3-C4-N5 -4°; C7-C8-S9-N10 -125°; C8-S9-N10-H21 119°; N1 on C2 axial; O3 on C2 equatorial | 0.089
4: H18-N1-C2-O3 67°; N1-C2-O3-C4 -57°; C2-O3-C4-N5 0°; C7-C8-S9-N10 -125°; C8-S9-N10-H21 -110°; N1 on C2 axial; O3 on C2 equatorial; hydrogen bond N1-H···N5 2.29 Å | 0.089
5: H18-N1-C2-O3 -60°; N1-C2-O3-C4 54°; C2-O3-C4-N5 -4°; C7-C8-S9-N10 121°; C8-S9-N10-H21 116°; N1 on C2 axial; O3 on C2 equatorial; hydrogen bond N1-H···N5 2.20 Å | 0.096

**CC(=O)Nc1cccc(C(=O)Nc2ccccc2)n1**

1: C1-C2-N4-C5 -178°; C2-N4-C5-C6 -1°; C8-C9-C10-O11 -1°; C9-C10-N12-C13 -180°; C10-N12-C13-C14 0°; hydrogen bond N12-H···N19 2.12 Å | 0.000
2: C1-C2-N4-C5 0°; C2-N4-C5-C6 180°; C8-C9-C10-O11 0°; C9-C10-N12-C13 180°; C10-N12-C13-C14 -179°; hydrogen bond N12-H···N19 2.10 Å | 0.149
3: C1-C2-N4-C5 4°; C2-N4-C5-C6 -33°; C8-C9-C10-O11 -1°; C9-C10-N12-C13 -179°; C10-N12-C13-C14 179°; hydrogen bond N12-H···N19 2.12 Å | 0.193
4: C1-C2-N4-C5 0°; C2-N4-C5-C6 3°; C8-C9-C10-O11 0°; C9-C10-N12-C13 180°; C10-N12-C13-C14 0°; hydrogen bond N12-H···N19 2.12 Å | 0.205
5: C1-C2-N4-C5 -178°; C2-N4-C5-C6 179°; C8-C9-C10-O11 0°; C9-C10-N12-C13 -180°; C10-N12-C13-C14 0°; hydrogen bond N12-H···N19 2.05 Å | 0.214

**C/C(O)=C/C(=O)CCCl**

1: C1-C2-O3-H13 -180°; C2-C4-C5-O6 0°; C4-C5-C7-C8 180°; C5-C7-C8-Cl9 -180°; hydrogen bond O3-H···O6 1.66 Å | 0.000
2: C1-C2-O3-H13 179°; C2-C4-C5-O6 -1°; C4-C5-C7-C8 -138°; C5-C7-C8-Cl9 69°; hydrogen bond O3-H···O6 1.64 Å | 0.010
3: C1-C2-O3-H13 180°; C2-C4-C5-O6 2°; C4-C5-C7-C8 57°; C5-C7-C8-Cl9 60°; hydrogen bond O3-H···O6 1.65 Å | 0.073

**C/C(O)=C\C(=O)CCCl**

1: C1-C2-O3-H13 -180°; C2-C4-C5-O6 1°; C4-C5-C7-C8 178°; C5-C7-C8-Cl9 179° | 0.000
2: C1-C2-O3-H13 -178°; C2-C4-C5-O6 6°; C4-C5-C7-C8 -152°; C5-C7-C8-Cl9 73° | 0.029
3: C1-C2-O3-H13 0°; C2-C4-C5-O6 0°; C4-C5-C7-C8 -179°; C5-C7-C8-Cl9 180° | 0.031
4: C1-C2-O3-H13 -179°; C2-C4-C5-O6 -1°; C4-C5-C7-C8 -150°; C5-C7-C8-Cl9 72° | 0.031

**O/C(=C/CCl)C1CC1**

1: H9-O1-C2-C3 -169°; C2-C3-C4-Cl5 -107°; O1-C2-C6-C7 -134° | 0.000
2: H9-O1-C2-C3 3°; C2-C3-C4-Cl5 -107°; O1-C2-C6-C7 -64° | 0.008
3: H9-O1-C2-C3 3°; C2-C3-C4-Cl5 104°; O1-C2-C6-C7 -119° | 0.051
4: H9-O1-C2-C3 -2°; C2-C3-C4-Cl5 -99°; O1-C2-C6-C7 -149° | 0.115
5: H9-O1-C2-C3 177°; C2-C3-C4-Cl5 -97°; O1-C2-C6-C7 -152° | 0.202